Calculated enthalpies of isomers (isolated molecules, 298.15 K, machine-learned potential, ±0.014 eV)

C19H25NO

isomer	enthalpy above the lowest of these (eV)
O[C@H](c1ccc2cc[nH]c2c1)[C@H]1CCC[C@H]2CCCC[C@@H]21	0.000
O[C@H](c1ccc2cc[nH]c2c1)[C@H]1CCC[C@@H]2CCCC[C@H]21	0.101
O[C@H](c1ccc2cc[nH]c2c1)[C@@H]1CCC[C@H]2CCCC[C@H]21	0.156
O[C@H](c1ccc2cc[nH]c2c1)[C@H]1CCC[C@H]2CCCC[C@H]21	0.450

C17H19ClN4O

isomer	enthalpy above the lowest of these (eV)
Cc1cncc(/C=N/c2ccc(C(=O)NC(C)(C)C)c(Cl)c2)n1	0.000
Cc1cncc(/C=N\c2ccc(C(=O)NC(C)(C)C)c(Cl)c2)n1	0.206